Calculated bonds broken and formed (gas phase, 298.15 K, bond dissociation enthalpies in kcal/mol, ±0.4 kcal/mol):

C1=CCCC1 + BrBr -> BrC1CC=CC1 + Br: ΔH -12.9 kcal/mol
  broken: C-H in C1=CCCC1 96.6, Br-Br in BrBr 46.0
  formed: C-Br in BrC1CC=CC1 68.3, H-Br in Br 87.2